Computed reaction thermochemistry (gas phase, 298.15 K, ±0.03 eV)

reaction                                                                                           reaction enthalpy (eV)
Nc1cccc2cc(F)[nH]c12 + nitric acid, O[N+](=O)[O-] → Nc1ccc([N+](=O)[O-])c2cc(F)[nH]c12 + water, O  -1.412
Nc1cccc2cc(O)[nH]c12 + nitric acid, O[N+](=O)[O-] → Nc1c([N+](=O)[O-])ccc2cc(O)[nH]c12 + water, O  -1.482
Nc1cccc2cc(S)[nH]c12 + nitric acid, O[N+](=O)[O-] → Nc1ccc([N+](=O)[O-])c2cc(S)[nH]c12 + water, O  -1.406